Isomers (calculated, gas phase, 298.15 K, ±0.3 kcal/mol):

**C21H29N3**

isomer: enthalpy above the lowest of these (kcal/mol)
C#Cc1cc([C@@H](C)[C@@H](N(C)c2ccccc2)C(C)(C)C)n(CN)c1: 0.0
C#Cc1cc([C@@H](C)[C@H](N(C)c2ccccc2)C(C)(C)C)n(CN)c1: 0.5

**C12H17F3N2OS**

O/N=C/[C@H]1[C@H](C(F)(F)F)CN[C@@]23CC[C@@H]2SCC[C@@H]13: 0.0
O/N=C\[C@@H]1[C@@H](C(F)(F)F)CN[C@@]23CC[C@@H]2SCC[C@@H]13: 2.9
O/N=C/[C@@H]1[C@H](C(F)(F)F)CN[C@@]23CC[C@H]2SCC[C@H]13: 24.7
O/N=C/[C@@H]1[C@H](C(F)(F)F)CN[C@]23CC[C@@H]2SCC[C@@H]13: 27.1